Calculated positions (Å), a relaxed molecule. Atoms in no particular order

atom x y z
O1 2.581 0.913 -0.704
S2 -1.449 -0.767 0.049
H3 0.199 -0.615 1.768
O4 2.060 -0.852 0.465
H5 1.128 2.877 -0.060
H6 0.256 -1.633 -1.335
H7 -0.102 -2.698 0.059
N8 1.847 0.276 0.032
H9 -0.594 2.468 0.143
C10 -0.282 0.106 1.114
C11 -0.522 -2.060 -0.710
O12 -2.414 -1.349 0.932
O13 -1.852 0.157 -0.972
H14 -0.924 0.764 1.697
C15 0.359 2.138 -0.258
N16 0.691 0.894 0.421
H17 0.259 1.987 -1.329
H18 -1.243 -2.605 -1.316

Bonds of each atom but hydrogen, with their lengths:
O1: N8 1.219
S2: C10 1.805, C11 1.763, O12 1.432, O13 1.435
O4: N8 1.227
N8: O1 1.219, O4 1.227, N16 1.367
C10: S2 1.805, H3 1.086, H14 1.089, N16 1.431
C11: S2 1.763, H6 1.085, H7 1.084, H18 1.088
O12: S2 1.432
O13: S2 1.435
C15: H5 1.085, H9 1.085, N16 1.456, H17 1.086
N16: N8 1.367, C10 1.431, C15 1.456

Double bonds: O1=N8, S2=O12, S2=O13

SMILES: CN(CS(C)(=O)=O)[N+](=O)[O-]

Atoms in the order of the SMILES: C15, N16, C10, S2, C11, O13, O12, N8, O1, O4